**Enthalpies of homolysis of CCc1cccc(NC(=O)CNC(C)=O)c1, computed (isolated molecules, 298.15 K, machine-learned potential, ±0.6 kcal/mol)**

bond	radicals formed	enthalpy of homolysis (kcal/mol)
C-H	CCc1cc[c]c(NC(=O)CNC(C)=O)c1 + [H]	113.9
C-H	CCc1[c]ccc(NC(=O)CNC(C)=O)c1 + [H]	113.2
C-H	CCc1[c]c(NC(=O)CNC(C)=O)ccc1 + [H]	113.0
C-N	CCc1c[c]ccc1 + CC(=O)NCC([NH])=O	112.8
C-H	CCc1c[c]cc(NC(=O)CNC(C)=O)c1 + [H]	112.4
N-H	CCc1cccc(NC(=O)C[N]C(C)=O)c1 + [H]	108.5
C-C	[CH2]C + CC(=O)NCC(=O)Nc1c[c]ccc1	102.1
C-H	[CH2]Cc1cccc(NC(=O)CNC(C)=O)c1 + [H]	101.8
C-H	[CH2]C(=O)NCC(=O)Nc1cccc(CC)c1 + [H]	98.5
N-H	CCc1cccc([N]C(=O)CNC(C)=O)c1 + [H]	97.7
C-N	CCc1cccc(NC(=O)C[NH])c1 + C[C]=O	96.2
C-N	[CH2]C(=O)Nc1cccc(CC)c1 + CC([NH])=O	94.4
C-C	CCc1cccc(NC(=O)CN[C]=O)c1 + [CH3]	91.1
C-N	CCc1cccc([NH])c1 + CC(=O)NC[C]=O	87.5
C-H	C[CH]c1cccc(NC(=O)CNC(C)=O)c1 + [H]	87.3
C-H	CCc1cccc(NC(=O)[CH]NC(C)=O)c1 + [H]	85.3
C-C	CCc1cccc(N[C]=O)c1 + [CH2]NC(C)=O	83.6
C-C	[CH3] + [CH2]c1cccc(NC(=O)CNC(C)=O)c1	77.7